# Geometry and vibrations of c1coc(-c2nccc([C@@H]3CO3)n2)c1, C10H8N2O2 (calculated, gas phase, Å, at the energy minimum)

Vibrational wavenumbers, cm⁻¹: 47, 58, 102, 110, 142, 212, 251, 303, 347, 396, 457, 503, 605, 609, 636, 716, 720, 762, 813, 815, 846, 865, 880, 895, 900, 912, 952, 1003, 1009, 1015, 1028, 1100, 1102, 1105, 1142, 1161, 1173, 1206, 1226, 1257, 1265, 1297, 1352, 1379, 1420, 1448, 1490, 1527, 1535, 1609, 1620, 1635, 3113, 3171, 3176, 3214, 3225, 3263, 3279, 3291
Zero-point energy: 434.8 kJ/mol
Entropy at 298.15 K (vibrations below 60 cm^-1 counted as 60): 438.6 J/(mol K)
Rotational constants (GHz): 1.852, 0.380, 0.322

22
c1coc(-c2nccc([C@@H]3CO3)n2)c1 C10H8N2O2
C -1.8454 -3.1643 2.1325
C -0.5131 -3.0531 2.3726
O 0.0295 -2.0521 1.6401
C -0.9834 -1.5096 0.9141
C -0.6789 -0.4040 0.0180
N -1.7273 0.1134 -0.6366
C -1.4552 1.1174 -1.4668
C -0.1735 1.6140 -1.6517
C 0.8336 1.0034 -0.9154
C 2.2464 1.4470 -1.0003
C 2.5992 2.8474 -0.7438
O 2.5666 2.3299 -2.0721
N 0.5938 -0.0100 -0.0824
C -2.1557 -2.1531 1.1773
H -2.5161 -3.8760 2.5792
H 0.1670 -3.5861 3.0106
H -2.2969 1.5347 -2.0044
H 0.0448 2.4157 -2.3400
H 2.9780 0.6774 -0.7906
H 3.5849 3.0824 -0.3653
H 1.8072 3.5467 -0.5066
H -3.1056 -1.9211 0.7315